**Reaction energies (computed, isolated molecules, 298.15 K, machine-learned potential, ±3 kJ/mol)**

reaction                                                      ΔH (kJ/mol)
CC(=O)NC1CC(=O)N(C=O)C1 + O -> CC(=O)O + NC1CC(=O)N(C=O)C1    18
CC(=O)NC1CC(=O)N(CN)C1 + ClCl -> NCN1CC(NC(=O)CCl)CC1=O + Cl  -111